# Bond dissociation enthalpies, calculated (gas phase, 298.15 K, some bonds left out, from a machine-learned potential, ±0.5 kcal/mol)

## C#CCOC(=O)CN(C)C

bond	radicals formed	bond dissociation enthalpy (kcal/mol)
C-H	[C]#CCOC(=O)CN(C)C + [H]	133.7
C-C	[C]#C + [CH2]OC(=O)CN(C)C	121.0
C-O	C#CC[O] + CN(C)C[C]=O	97.8
C-H	C#CCOC(=O)CN([CH2])C + [H]	92.8
C-H	C#C[CH]OC(=O)CN(C)C + [H]	87.4
C-C	C#CCO[C]=O + [CH2]N(C)C	84.2
C-H	C#CCOC(=O)[CH]N(C)C + [H]	80.8
C-N	C#CCOC(=O)C[N]C + [CH3]	80.2
C-N	C#CCOC([CH2])=O + C[N]C	74.3

## C#CCOC(=O)CNC(C)=O

bond	radicals formed	bond dissociation enthalpy (kcal/mol)
C-H	[C]#CCOC(=O)CNC(C)=O + [H]	133.8
C-C	[C]#C + [CH2]OC(=O)CNC(C)=O	121.2
N-H	C#CCOC(=O)C[N]C(C)=O + [H]	108.7
C-O	C#CC[O] + CC(=O)NC[C]=O	101.3
C-H	C#CCOC(=O)CNC([CH2])=O + [H]	98.6
C-N	C#CCOC(=O)C[NH] + C[C]=O	96.7
C-N	C#CCOC([CH2])=O + CC([NH])=O	91.8
C-C	C#CCOC(=O)CN[C]=O + [CH3]	89.3
C-H	C#C[CH]OC(=O)CNC(C)=O + [H]	87.9
C-C	C#CCO[C]=O + [CH2]NC(C)=O	87.6
C-H	C#CCOC(=O)[CH]NC(C)=O + [H]	83.9
C-O	C#C[CH2] + CC(=O)NCC([O])=O	76.5

## C#CCOC(=O)CO

bond	radicals formed	bond dissociation enthalpy (kcal/mol)
C-H	[C]#CCOC(=O)CO + [H]	133.8
C-C	[C]#C + [CH2]OC(=O)CO	121.2
O-H	C#CCOC(=O)C[O] + [H]	109.5
C-O	C#CC[O] + O=[C]CO	101.2
C-C	C#CCO[C]=O + [CH2]O	91.0
C-O	C#CCOC([CH2])=O + [OH]	90.5
C-H	C#C[CH]OC(=O)CO + [H]	87.9
C-H	C#CCOC(=O)[CH]O + [H]	84.5
C-O	C#C[CH2] + [O]C(=O)CO	77.4

## C#CCOC(=O)COC(C)=O

bond	radicals formed	bond dissociation enthalpy (kcal/mol)
C-H	[C]#CCOC(=O)COC(C)=O + [H]	133.7
C-C	[C]#C + [CH2]OC(=O)COC(C)=O	121.3
C-O	C#CCOC(=O)C[O] + C[C]=O	101.7
C-O	C#CC[O] + CC(=O)OC[C]=O	100.1
C-H	C#CCOC(=O)COC([CH2])=O + [H]	98.8
C-C	C#CCOC(=O)CO[C]=O + [CH3]	96.5
C-H	C#CCOC(=O)[CH]OC(C)=O + [H]	93.0
C-C	C#CCO[C]=O + [CH2]OC(C)=O	91.2
C-H	C#C[CH]OC(=O)COC(C)=O + [H]	87.9
C-O	C#CCOC([CH2])=O + CC([O])=O	82.7
C-O	C#C[CH2] + CC(=O)OCC([O])=O	76.4

## C#CCOC(=O)CO[N+](=O)[O-]

bond	radicals formed	bond dissociation enthalpy (kcal/mol)
C-H	[C]#CCOC(=O)CO[N+](=O)[O-] + [H]	133.9
C-C	[C]#C + [CH2]OC(=O)CO[N+](=O)[O-]	121.5
C-O	C#CC[O] + O=[C]CO[N+](=O)[O-]	100.5
C-C	C#CCO[C]=O + [CH2]O[N+](=O)[O-]	90.6
C-H	C#C[CH]OC(=O)CO[N+](=O)[O-] + [H]	88.2
C-O	C#C[CH2] + [O]C(=O)CO[N+](=O)[O-]	77.5
C-O	C#CCOC([CH2])=O + [O][N+](=O)[O-]	75.4
N-O	C#CCOC(=O)C[O] + O=[N+][O-]	41.9

## C#CCOC(=O)CS(C)(=O)=O

bond	radicals formed	bond dissociation enthalpy (kcal/mol)
C-H	[C]#CCOC(=O)CS(C)(=O)=O + [H]	133.9
C-C	[C]#C + [CH2]OC(=O)CS(C)(=O)=O	121.5
C-H	C#CCOC(=O)CS([CH2])(=O)=O + [H]	104.8
C-O	C#CC[O] + CS(=O)(=O)C[C]=O	101.5
C-H	C#CCOC(=O)[CH]S(C)(=O)=O + [H]	100.1
C-C	C#CCO[C]=O + [CH2]S(C)(=O)=O	94.1
C-H	C#C[CH]OC(=O)CS(C)(=O)=O + [H]	88.4
C-O	C#C[CH2] + CS(=O)(=O)CC([O])=O	77.3
C-S	C#CCOC(=O)C[S](=O)=O + [CH3]	74.2
C-S	C#CCOC([CH2])=O + C[S](=O)=O	65.4

## C#CCOC(=O)C[N+](=O)[O-]

bond	radicals formed	bond dissociation enthalpy (kcal/mol)
C-H	[C]#CCOC(=O)C[N+](=O)[O-] + [H]	134.1
C-C	[C]#C + [CH2]OC(=O)C[N+](=O)[O-]	121.6
C-O	C#CC[O] + O=[C]C[N+](=O)[O-]	99.9
C-H	C#CCOC(=O)[CH][N+](=O)[O-] + [H]	99.4
C-H	C#C[CH]OC(=O)C[N+](=O)[O-] + [H]	88.4
C-C	C#CCO[C]=O + [CH2][N+](=O)[O-]	88.2
C-O	C#C[CH2] + [O]C(=O)C[N+](=O)[O-]	77.7
C-N	C#CCOC([CH2])=O + O=[N+][O-]	51.4

## C#CCOC(=O)Cc1ccccc1

bond	radicals formed	bond dissociation enthalpy (kcal/mol)
C-H	[C]#CCOC(=O)Cc1ccccc1 + [H]	133.8
C-C	[C]#C + [CH2]OC(=O)Cc1ccccc1	121.2
C-H	C#CCOC(=O)Cc1[c]cccc1 + [H]	113.1
C-H	C#CCOC(=O)Cc1cc[c]cc1 + [H]	112.9
C-H	C#CCOC(=O)Cc1c[c]ccc1 + [H]	112.7
C-O	C#CC[O] + O=[C]Cc1ccccc1	99.9
C-C	C#CCOC([CH2])=O + [c]1ccccc1	98.3
C-H	C#C[CH]OC(=O)Cc1ccccc1 + [H]	87.6
C-H	C#CCOC(=O)[CH]c1ccccc1 + [H]	84.2
C-C	C#CCO[C]=O + [CH2]c1ccccc1	81.2
C-O	C#C[CH2] + [O]C(=O)Cc1ccccc1	74.5